## (CsCl)9 clusters by shape (±0.017 eV), calculated

{"shape": "block of 2 × 3 × 3 atoms", "neighbours per atom": "3.7", "length × width × height (Å)": "6.8 × 6.8 × 3.4", "energy above the lowest of the shapes tried (eV)": "0.00"}
{"shape": "stack of 3 rings of 6 atoms", "neighbours per atom": "3.3", "length × width × height (Å)": "6.7 × 6.6 × 5.9", "energy above the lowest of the shapes tried (eV)": "0.44"}

Lowest (Å):
Cs 0.113 0.240 0.230
Cl 0.135 0.138 3.517
Cs 0.110 0.236 6.803
Cl 0.137 3.527 0.132
Cs 0.103 3.524 3.518
Cl 0.126 3.522 6.904
Cs 0.108 6.813 0.230
Cl 0.119 6.910 3.517
Cs 0.088 6.808 6.805
Cl 3.297 0.238 0.225
Cs 3.549 0.131 3.519
Cl 3.294 0.239 6.812
Cs 3.551 3.531 0.121
Cl 3.481 3.533 3.521
Cs 3.540 3.533 6.923
Cl 3.292 6.825 0.231
Cs 3.533 6.934 3.525
Cl 3.273 6.825 6.817

* * *

## (CsI)2 clusters by shape (±0.017 eV)

shape,neighbours per atom,length × width × height (Å),energy above the lowest (eV)
chain,1.5,10.5 × 0.0 × 0.0,0.95
flat ring,2.0,3.7 × 3.5 × 0.0,0.00

Lowest (Å):
atom,x,y,z
I,0.001,1.034,-1.761
I,0.559,-0.674,3.024
Cs,1.509,2.209,1.211
Cs,-0.966,-1.844,0.052

* * *

## (KI)16 clusters by shape (±1.7 kJ/mol)

shape: hollow cage, block of 2 × 4 × 4 atoms, stack of 4 rings of 8 atoms
neighbours per atom: 3.0, 4.0, 3.5
length × width × height (Å): 11.5 × 10.6 × 10.6, 10.4 × 10.4 × 3.6, 10.4 × 8.5 × 8.4
energy above the lowest of the shapes tried (kJ/mol): 286, 0, 154

Lowest (Å):
K 0.206 0.247 0.201
I -0.078 0.019 3.531
K 0.099 0.111 6.942
I -0.036 0.089 10.322
I -0.059 3.578 -0.012
K 0.045 3.492 3.462
I -0.065 3.530 6.904
K 0.085 3.471 10.322
K 0.111 6.988 0.102
I -0.049 6.932 3.520
K 0.051 6.970 6.959
I -0.086 6.884 10.431
I -0.019 10.369 0.104
K 0.107 10.350 3.485
I -0.065 10.444 6.895
K 0.195 10.215 10.226
I 3.508 0.116 0.079
K 3.374 0.120 3.460
I 3.551 0.011 6.871
K 3.266 0.219 10.202
K 3.392 3.499 0.102
I 3.534 3.537 3.520
K 3.425 3.484 6.960
I 3.536 3.549 10.434
I 3.562 6.911 0.006
K 3.439 6.978 3.480
I 3.542 6.923 6.921
K 3.365 6.960 10.339
K 3.283 10.241 0.235
I 3.558 10.451 3.567
K 3.386 10.341 6.980
I 3.497 10.341 10.363

* * *

## (PbS)10 clusters by shape (±0.017 eV)

| shape | neighbours per atom | length × width × height (Å) | energy above the lowest of the shapes tried (eV) |
| --- | --- | --- | --- |
| stack of 2 rings of 10 atoms | 3.0 | 9.0 × 8.6 × 2.9 | 3.89 |
| block of 2 × 2 × 5 atoms | 3.6 | 11.7 × 2.8 × 2.7 | 0.00 |
| hollow cage | 3.0 | 8.7 × 5.8 × 4.2 | 1.21 |

Lowest (Å):
Pb (-0.06, -0.04, -0.68); S (-0.06, -0.04, 2.10); Pb (-0.07, -0.03, 5.12); S (-0.05, -0.03, 8.14); Pb (-0.03, -0.01, 10.92); S (-0.04, 2.58, -0.75); Pb (-0.09, 2.66, 2.06); S (-0.02, 2.60, 5.11); Pb (-0.10, 2.67, 8.15); S (-0.03, 2.62, 10.97); S (2.56, -0.08, -0.74); Pb (2.63, -0.13, 2.07); S (2.56, -0.04, 5.11); Pb (2.65, -0.10, 8.15); S (2.59, -0.02, 10.97); Pb (2.58, 2.54, -0.70); S (2.60, 2.57, 2.08); Pb (2.61, 2.59, 5.11); S (2.59, 2.60, 8.12); Pb (2.59, 2.60, 10.90)

* * *

## (SrO)12 clusters by shape (from a machine-learned potential, ±0.017 eV)

shape: stack of 3 rings of 8 atoms, stack of 2 rings of 12 atoms, block of 2 × 2 × 6 atoms, hollow cage, stack of 4 rings of 6 atoms, block of 2 × 3 × 4 atoms
neighbours per atom: 3.3, 3.0, 3.7, 3.0, 3.5, 3.8
length × width × height (Å): 6.0 × 5.9 × 4.8, 8.8 × 8.7 × 2.5, 12.0 × 2.6 × 2.6, 7.1 × 6.7 × 5.8, 7.3 × 4.9 × 4.3, 7.4 × 5.0 × 2.6
energy above the lowest of the shapes tried (eV): 2.51, 6.12, 0.94, 2.47, 0.66, 0.00

Lowest (Å):
24
Sr12O12
Sr      0.172      0.302      0.366
O       0.214      0.237      2.718
Sr      0.061      0.175      5.193
O       0.280      0.314      7.527
O       0.197      2.673      0.325
Sr      0.052      2.671      2.779
O       0.098      2.668      5.229
Sr      0.016      2.666      7.685
Sr      0.184      5.043      0.369
O       0.225      5.105      2.721
Sr      0.071      5.162      5.196
O       0.289      5.018      7.530
O       2.393      0.315      0.429
Sr      2.617      0.172      2.763
O       2.464      0.229      5.240
Sr      2.500      0.291      7.593
Sr      2.668      2.666      0.273
O       2.593      2.665      2.731
Sr      2.641      2.663      5.183
O       2.487      2.661      7.637
O       2.405      5.019      0.434
Sr      2.629      5.158      2.767
O       2.474      5.097      5.244
Sr      2.509      5.031      7.597

* * *

## MgO clusters by size (errors not measured)

units,neighbours per atom,mean bond (Å),"binding energy per unit, from single units (kcal/mol)"
2,2.0,1.85,65.5
3,2.0,1.82,91.8
4,3.0,1.94,106.4
5,2.8,1.92,108.8
6,3.0,1.92,121.2
8,3.0,1.92,126.8